**Calculated bond lengths and angles (isolated molecules, atoms numbered as in the SMILES, hydrogens last)**

CSCN(C)C(=O)CC(C)(C)C

bond	length (Å)
C1-S2	1.803
S2-C3	1.811
C3-N4	1.445
N4-C5	1.448
N4-C6	1.369
C6=O7	1.225
C6-C8	1.515
C8-C9	1.545
C9-C10	1.528
C9-C11	1.527
C9-C12	1.528

angle	value (degrees)
C1-S2-C3	99.7
S2-C3-N4	114.6
C3-N4-C5	114.9
C3-N4-C6	118.1
C5-N4-C6	126.9
N4-C6-O7	120.9
N4-C6-C8	119.4
O7-C6-C8	119.7
C6-C8-C9	114.1
C8-C9-C10	111.3
C8-C9-C11	110.7
C8-C9-C12	107.3
C10-C9-C11	109.4
C10-C9-C12	109.0

CSCN(C)C(=O)CS

bond	length (Å)
C1-S2	1.801
S2-C3	1.810
C3-N4	1.444
N4-C5	1.453
N4-C6	1.361
C6=O7	1.223
C6-C8	1.515
C8-S9	1.816

angle	value (degrees)
C1-S2-C3	98.8
S2-C3-N4	113.9
C3-N4-C5	117.6
C3-N4-C6	118.6
C5-N4-C6	123.4
N4-C6-O7	123.1
N4-C6-C8	117.4
O7-C6-C8	119.5
C6-C8-S9	111.2

CSCN(C)C(=O)Cc1ccccc1

bond	length (Å)
C1-S2	1.802
S2-C3	1.810
C3-N4	1.445
N4-C5	1.451
N4-C6	1.363
C6=O7	1.223
C6-C8	1.519
C8-C9	1.512
C9:C10	1.397
C10:C11	1.389
C11:C12	1.392
C12:C13	1.389
C13:C14	1.392
C14:C9	1.393

angle	value (degrees)
C1-S2-C3	98.9
S2-C3-N4	113.9
C3-N4-C5	116.9
C3-N4-C6	118.6
C5-N4-C6	124.6
N4-C6-O7	122.3
N4-C6-C8	117.4
O7-C6-C8	120.2
C6-C8-C9	111.1
C8-C9-C10	120.0
C8-C9-C14	121.1
C10-C9-C14	118.9
C9-C10-C11	120.4
C10-C11-C12	120.3

Cc1ccc(CC(=O)N(C)CCC#N)cc1

bond	length (Å)
C1-C2	1.502
C2:C3	1.394
C3:C4	1.389
C4:C5	1.394
C5-C6	1.511
C6-C7	1.516
C7=O8	1.225
C7-N9	1.362
N9-C10	1.453
N9-C11	1.451
C11-C12	1.532
C12-C13	1.462
C13#N14	1.156
C5:C15	1.392
C15:C16	1.391
C16:C2	1.393

angle	value (degrees)
C1-C2-C3	121.0
C1-C2-C16	121.0
C3-C2-C16	118.1
C2-C3-C4	121.1
C3-C4-C5	120.7
C4-C5-C6	120.2
C4-C5-C15	118.4
C6-C5-C15	121.4
C5-C6-C7	111.1
C6-C7-O8	121.0
C6-C7-N9	118.2
O8-C7-N9	120.8
C7-N9-C10	124.9
C7-N9-C11	116.5

Cc1ccc(CC(=O)N(C)CN(C)C)cc1

bond	length (Å)
C1-C2	1.503
C2:C3	1.396
C3:C4	1.389
C4:C5	1.396
C5-C6	1.511
C6-C7	1.520
C7=O8	1.223
C7-N9	1.366
N9-C10	1.452
N9-C11	1.445
C11-N12	1.454
N12-C13	1.452
N12-C14	1.455
C5:C15	1.391
C15:C16	1.392
C16:C2	1.392

angle	value (degrees)
C1-C2-C3	120.9
C1-C2-C16	121.1
C3-C2-C16	118.0
C2-C3-C4	121.2
C3-C4-C5	120.6
C4-C5-C6	120.1
C4-C5-C15	118.4
C6-C5-C15	121.5
C5-C6-C7	111.4
C6-C7-O8	120.0
C6-C7-N9	117.4
O8-C7-N9	122.5
C7-N9-C10	124.0
C7-N9-C11	119.2